## Calculated geometry (isolated molecules, Å, at the energy minimum)

33
C12H17F2NO
C -2.733 -0.357 3.475
C -0.515 -1.175 -2.909
C -1.789 -0.443 2.725
C 0.494 -0.787 -0.046
H 1.686 -0.575 -1.833
H -0.759 -1.947 -2.171
C 1.300 1.319 -0.891
C -0.910 -0.480 0.459
C 1.442 -0.194 1.035
H -2.559 -0.640 -3.283
H -3.564 -0.309 4.131
H 2.263 1.873 0.998
C 0.550 0.040 2.281
C -1.679 -0.950 -3.842
H 1.855 1.849 -1.662
H 0.369 -1.515 -3.462
H -0.376 1.533 3.554
H -1.913 -1.867 -4.382
F 1.534 1.976 3.209
H -1.241 0.514 0.147
C 0.356 1.470 2.751
H 0.951 -0.490 3.147
H 2.196 -0.923 1.319
H 0.620 -1.865 -0.125
H 0.424 1.913 -0.635
H -1.652 -1.208 0.142
H 3.132 0.694 0.042
C 2.135 1.013 0.350
O -0.223 0.049 -2.262
N -0.731 -0.564 1.908
C 0.847 -0.056 -1.349
F -0.073 2.276 1.743
H -1.438 -0.172 -4.564

Structure: C#CN1C[C@@H]2[C@@H](CC[C@@H]2OCC)[C@H]1C(F)F

33
C12H17F2NO
C -1.284 1.239 0.773
C -0.184 1.911 -0.043
C 4.436 -1.209 -0.871
C 0.925 -1.374 -0.677
H -1.307 -0.689 3.154
C 1.882 0.589 -2.967
H 0.927 -1.993 -1.576
F 1.078 -0.379 -3.488
H -3.370 0.589 2.486
H -0.434 1.154 -2.064
H -4.194 -0.939 2.167
H 0.702 2.041 0.583
C 1.613 0.769 -1.485
C -0.782 -0.203 0.823
C 0.124 0.902 -1.164
O -1.712 -1.193 1.193
N 2.022 -0.396 -0.702
H 0.082 -0.244 1.504
H -2.173 -2.201 2.882
F 1.587 1.745 -3.619
H 2.188 1.641 -1.168
H -3.717 -0.519 3.817
C -2.096 -1.162 2.560
H 1.031 -2.017 0.196
C -3.423 -0.460 2.768
H -0.463 2.889 -0.429
H -1.423 1.685 1.756
H 2.914 0.319 -3.186
C -0.306 -0.482 -0.601
H -1.139 -0.909 -1.158
H 5.443 -1.539 -0.905
H -2.237 1.265 0.240
C 3.291 -0.832 -0.800

Structure: C#CN1C[C@@H]2[C@@H](CC[C@H]2OCC)[C@@H]1C(F)F

33
C12H17F2NO
H 1.280 -0.514 1.701
F 3.369 2.494 -1.877
H 1.484 2.875 -1.392
C -1.011 -0.413 0.335
H 0.277 -1.874 -0.529
C 4.171 1.566 1.306
H -2.601 -0.477 2.367
H -4.220 -2.330 2.812
C -0.657 1.050 -1.487
H -0.912 1.415 -2.480
C -1.761 0.230 -0.829
F 1.692 2.039 -3.193
C -2.805 -1.249 1.615
H 5.052 1.921 1.777
H -2.113 -0.558 -1.500
H -3.485 -3.280 1.514
C 0.338 -0.821 -0.260
H 2.711 0.103 -1.700
C 3.164 1.189 0.759
C 1.920 0.733 -1.272
H -0.852 0.349 1.113
H -0.444 1.915 -0.855
C 2.072 2.105 -1.887
H -2.552 -2.899 2.964
O -1.615 -1.548 0.909
C 1.535 -0.554 0.644
N 2.011 0.764 0.192
H -3.560 -0.853 0.929
C -3.296 -2.518 2.267
H 0.553 -0.478 -2.425
H 2.320 -1.305 0.502
C 0.548 0.093 -1.499
H -2.615 0.831 -0.523

Structure: C#CN1C[C@@H]2[C@@H](CC[C@H]2OCC)[C@H]1C(F)F

25
C9H13NO2
H 2.594 -4.302 -1.852
O -0.076 0.590 1.470
H -0.656 -2.628 0.783
C 1.987 -3.518 -1.476
N 0.593 -1.578 -0.570
H -0.822 2.638 2.219
H -1.442 2.092 -0.380
C -0.007 -1.742 0.755
C 0.669 2.788 1.030
C -0.481 -1.071 -1.431
C -0.835 -0.475 0.910
C 0.422 1.425 0.420
H 0.980 3.486 0.253
C -1.204 -0.056 -0.541
H 1.476 2.711 1.763
H 1.362 1.018 0.037
H -1.155 -1.885 -1.721
H -1.694 -0.635 1.557
H 0.758 -1.830 1.522
C 1.321 -2.607 -1.048
O -0.499 3.319 1.622
C -0.667 1.374 -0.640
H -0.289 1.609 -1.634
H -0.060 -0.632 -2.333
H -2.276 -0.091 -0.715

Structure: C#CN1C[C@@H]2C[C@@H](CO)O[C@@H]2C1

40
C13H20N2O3S2
H 2.333 2.129 -1.252
H 0.872 0.307 1.802
C 0.529 0.700 0.841
O -2.473 -0.129 -1.461
H -4.434 -0.414 0.385
H 3.747 1.016 1.206
H -0.189 -2.472 -0.358
C 1.240 2.052 0.596
C 0.428 -1.266 -2.611
N -4.253 -1.239 -0.175
H 1.155 -2.043 -2.384
C -0.197 -1.656 0.363
S -2.727 -1.330 -0.733
H 0.258 -2.035 1.282
S 2.345 -1.277 0.055
C -3.842 0.390 2.815
O 0.400 1.014 -1.951
C -0.950 1.045 0.998
C 3.673 1.207 0.133
O -2.591 -2.617 -1.340
C 0.696 -0.488 -0.125
H 4.618 1.660 -0.176
H 0.528 2.711 0.096
H -0.566 -1.714 -2.606
C 2.547 2.183 -0.185
H -2.036 -2.142 1.338
H 0.611 -0.848 -3.596
C -1.643 -1.326 0.730
H -4.670 0.586 3.448
H 3.327 0.073 -1.673
H 4.467 -0.680 -0.569
H 2.904 3.197 0.002
H -1.351 1.408 0.049
C -2.836 0.147 2.188
C 3.539 -0.109 -0.618
H -4.559 -2.093 0.269
H -1.058 1.829 1.745
H 1.397 2.473 1.593
N -1.722 -0.104 1.486
C 0.483 -0.144 -1.606

Structure: C#CN1C[C@@H]2CCCCS[C@@]2(C(C)=O)C[C@@H]1S(N)(=O)=O

40
C13H20N2O3S2
H -1.262 -0.186 2.014
H -2.042 -2.097 -2.109
H -2.074 -3.701 -1.332
H 1.494 4.387 2.196
H 3.515 -0.425 -1.637
C 0.563 -0.559 0.893
H -2.939 -2.341 -0.609
H 2.966 -1.746 1.056
O -0.291 -3.163 0.345
S 0.670 -0.884 -1.960
H -3.498 2.680 1.422
C -1.394 0.139 -0.602
H 4.016 -0.382 0.745
H 0.181 0.505 2.742
C 3.089 -0.860 0.425
O -2.901 2.404 -1.800
C -0.985 1.552 -0.223
H 0.723 -1.510 1.404
H -0.204 1.933 -0.889
C 0.208 2.640 1.542
H 1.709 -2.812 -0.997
N -3.478 2.117 0.584
C 3.268 -1.294 -1.023
H 2.159 0.631 1.629
C -0.828 -2.307 -0.327
H 2.308 -2.409 -2.602
O -1.945 3.981 -0.125
S -2.371 2.674 -0.499
C 0.909 3.558 1.889
H 4.119 -1.977 -1.081
H -2.257 -0.135 0.006
C 1.933 0.106 0.700
H -1.722 0.146 -1.640
H -4.384 2.039 0.142
C -2.044 -2.629 -1.162
H 1.893 0.875 -0.074
N -0.590 1.615 1.174
C -0.259 -0.882 -0.384
C -0.314 0.308 1.794
C 2.061 -1.991 -1.626

Structure: C#CN1C[C@@H]2CCCCS[C@]2(C(C)=O)C[C@H]1S(N)(=O)=O